# Tautomeric equilibria (calculated, gas phase, 298.15 K, from a machine-learned potential, ±0.6 kcal/mol)

tautomer A: tautomer B; ΔH (A to B) (kcal/mol); ΔG (A to B) (kcal/mol)
N=C(O)CC(O)=CC=CC(F)(F)F: NC(=O)CC(=O)C=CCC(F)(F)F; -20.3; -20.8
NC(=O)C=C(O)CC=CC(F)(F)F: NC(=O)CC(=O)C=CCC(F)(F)F; -1.9; -2.2
NC(O)=CC(=O)C=CCC(F)(F)F: NC(=O)CC(=O)C=CCC(F)(F)F; -2.0; -2.5
NC(=O)C=C(O)C=CCC(F)(F)F: NC(=O)CC(=O)C=CCC(F)(F)F; 3.1; 2.9